Deprotonation enthalpies (calculated, gas phase, 298.15 K, ±0.03 eV)

C=Cc1cccc(NCC(F)(F)F)c1

ion formed: atom; deprotonation enthalpy (eV)
C=Cc1cccc([N-]CC(F)(F)F)c1: N; 15.191

CC(=O)OC(CC(C)C)c1ccncc1

[CH2-]C(=O)OC(CC(C)C)c1ccncc1: C; 15.700

C=CC(CC(C)=O)SC=CS(C)=O

C=CC([CH-]C(C)=O)SC=CS(C)=O: C; 15.024
C=CC(CC([CH2-])=O)SC=CS(C)=O: C; 15.235
C=CC(CC(C)=O)SC=CS([CH2-])=O: C; 15.958